# Reaction energies (calculated, gas phase, 298.15 K, machine-learned potential, ±0.6 kcal/mol)

| reaction | heat of reaction (kcal/mol) | ΔG (kcal/mol) | log10 K |
| --- | --- | --- | --- |
| CC(C)CCC(Br)C(=O)CBr -> CC(C)CC=CC(=O)CBr + hydrogen bromide (Br) | 13.4 | 2.2 | -1.6 |
| CCC1(S)CC1 -> C=CC1(S)CC1 + hydrogen ([H][H]) | 30.6 | 21.9 | -16.1 |
| CC(=O)c1onc(N(C)C)c1Cl + hydrogen chloride (Cl) -> CC(=O)c1cc(N(C)C)no1 + chlorine (ClCl) | 22.4 | 21.5 | -15.7 |